Computed proton affinities of Nc1ccc(-c2ccnc(O)c2)cc1 (gas phase, 298.15 K, machine-learned potential, ±2 kJ/mol)

ion formed	atom	proton affinity (kJ/mol)
Nc1ccc(-c2cc[nH+]c(O)c2)cc1	N	961.8
[NH3+]c1ccc(-c2ccnc(O)c2)cc1	N	871.6
Nc1ccc(-c2ccnc([OH2+])c2)cc1	O	769.0